**Weakest bonds of unstable molecules, calculated (isolated molecules, 298.15 K, ±0.5 kcal/mol)**

{"molecule": "CC(=O)OOC(=O)CC#N", "weakest_bond": "O-O", "bond_dissociation_enthalpy_kcal_per_mol": 35.8}